**Conformers of CC#C/C=C/c1cccc(C#N)c1, calculated (isolated molecules, atoms numbered as in the SMILES, hydrogens last, ±0.1 kcal/mol)**

{"conformer": "1", "shape": "C4-C5-C6-C7 0°", "relative_energy_kcal_per_mol": 0.00}
{"conformer": "2", "shape": "C4-C5-C6-C7 173°", "relative_energy_kcal_per_mol": 0.00}